Conformers (computed, gas phase, atoms numbered as in the SMILES, hydrogens last, machine-learned potential, ±0.4 kJ/mol)

NC(=O)[C@@]1(OC(F)(F)F)COC(Cl)(Cl)C[C@@H]2[C@H](C(F)F)[C@@H]21:

conformer  shape                                                                                                                          relative energy (kJ/mol)
1          H22-N1-C2-O3 -1°; N1-C2-C4-O5 36°; C2-C4-O5-C6 65°; C4-O5-C6-F7 -134°; C16-C17-C18-F19 -145°                                   0.00
2          H22-N1-C2-O3 -7°; N1-C2-C4-O5 -39°; C2-C4-O5-C6 -74°; C4-O5-C6-F7 33°; C16-C17-C18-F19 62°                                     16.21
3          H22-N1-C2-O3 4°; N1-C2-C4-O5 -160°; C2-C4-O5-C6 75°; C4-O5-C6-F7 -35°; C16-C17-C18-F19 -172°; hydrogen bond N1-H···O11 2.01 Å  16.98

NC(=O)[C@@]1(OC(F)(F)F)COC(Cl)(Cl)C[C@H]2[C@@H](C(F)F)[C@@H]21:

conformer  shape                                                                                         relative energy (kJ/mol)
1          H22-N1-C2-O3 -4°; N1-C2-C4-O5 28°; C2-C4-O5-C6 78°; C4-O5-C6-F7 -24°; C16-C17-C18-F19 157°    0.00
2          H22-N1-C2-O3 176°; N1-C2-C4-O5 -167°; C2-C4-O5-C6 76°; C4-O5-C6-F7 96°; C16-C17-C18-F19 -80°  5.44
3          H22-N1-C2-O3 178°; N1-C2-C4-O5 -169°; C2-C4-O5-C6 76°; C4-O5-C6-F7 -22°; C16-C17-C18-F19 37°  7.75
4          H22-N1-C2-O3 14°; N1-C2-C4-O5 59°; C2-C4-O5-C6 57°; C4-O5-C6-F7 45°; C16-C17-C18-F19 39°      8.00

NC(=O)[C@@]1(S(=O)(=O)CC(=O)O)CCC[C@@H]1OC[C@H]1CCCCO1:

conformer  shape                                                                                                                                                                        relative energy (kJ/mol)
1          H24-N1-C2-O3 -5°; N1-C2-C4-S5 87°; C2-C4-S5-O6 -169°; C4-S5-C8-C9 171°; S5-C8-C9-O10 83°; C17 on C18 equatorial; hydrogen bond N1-H···O16 2.04 Å                             0.00
2          H24-N1-C2-O3 165°; N1-C2-C4-S5 71°; C2-C4-S5-O6 -61°; C4-S5-C8-C9 -111°; S5-C8-C9-O10 86°; C17 on C18 equatorial                                                             6.80
3          H24-N1-C2-O3 6°; N1-C2-C4-S5 82°; C2-C4-S5-O6 -62°; C4-S5-C8-C9 168°; S5-C8-C9-O10 142°; C17 on C18 axial; hydrogen bond N1-H···O16 2.09 Å; hydrogen bond O11-H···O7 1.83 Å  6.90
4          H24-N1-C2-O3 3°; N1-C2-C4-S5 90°; C2-C4-S5-O6 154°; C4-S5-C8-C9 61°; S5-C8-C9-O10 24°; C17 on C18 axial; hydrogen bond N1-H···O16 2.04 Å                                     7.95

NC(=O)[C@@]1(S(=O)(=O)CC(=O)O)CCC[C@H]1OC[C@@H]1CCCCO1:

conformer  shape                                                                                                                                                                                                         relative energy (kJ/mol)
1          H24-N1-C2-O3 0°; N1-C2-C4-S5 98°; C2-C4-S5-O6 165°; C4-S5-C8-C9 167°; S5-C8-C9-O10 141°; C17 on C18 axial; hydrogen bond N1-H···O16 1.90 Å; hydrogen bond N1-H···O23 2.23 Å; hydrogen bond O11-H···O6 1.82 Å  0.00
2          H24-N1-C2-O3 8°; N1-C2-C4-S5 100°; C2-C4-S5-O6 180°; C4-S5-C8-C9 175°; S5-C8-C9-O10 25°; C17 on C18 equatorial; hydrogen bond N1-H···O16 1.89 Å                                                               2.69
3          H24-N1-C2-O3 168°; N1-C2-C4-S5 -29°; C2-C4-S5-O6 -173°; C4-S5-C8-C9 -179°; S5-C8-C9-O10 2°; C17 on C18 equatorial; hydrogen bond N1-H···O7 1.98 Å                                                             6.47
4          H24-N1-C2-O3 -6°; N1-C2-C4-S5 93°; C2-C4-S5-O6 60°; C4-S5-C8-C9 173°; S5-C8-C9-O10 140°; C17 on C18 equatorial; hydrogen bond N1-H···O16 1.92 Å; hydrogen bond O11-H···O6 1.85 Å                              8.30
5          H24-N1-C2-O3 -14°; N1-C2-C4-S5 -92°; C2-C4-S5-O6 -161°; C4-S5-C8-C9 74°; S5-C8-C9-O10 24°; C17 on C18 equatorial                                                                                              20.90